## Star of single atoms of C, C21, computed

Start (Å):
C 0.08 5.38 -0.04
C -0.49 3.87 0.04
C -0.94 2.47 -0.01
C -1.45 1.00 0.09
C -1.98 -0.47 0.05
C -2.35 -1.95 0.14
C -2.81 -3.35 0.06
C -1.37 -3.08 0.01
C -0.21 -2.12 -0.03
C 1.00 -1.25 0.10
C 2.38 -0.25 0.04
C 3.57 0.61 0.09
C 4.87 1.37 -0.01
C 2.25 1.68 0.03
C 0.86 1.64 -0.01
C -2.34 1.67 -0.07
C -3.87 1.64 0.01
C -3.55 0.52 0.03
C 1.30 -2.97 0.02
C 2.54 -3.77 0.03
C 2.31 -2.04 -0.12

Relaxed: C21
Energy released: 2898 kJ/mol, ±2%

Relaxed positions (Å):
C (-0.21, 4.34, -0.03); C (-0.21, 3.01, -0.01); C (-1.36, 2.11, 0.02); C (-1.26, 0.73, 0.04); C (-2.33, -0.16, 0.07); C (-2.12, -1.58, 0.08); C (-2.38, -2.98, 0.10); C (-1.08, -2.40, 0.07); C (0.35, -2.27, 0.04); C (0.97, -1.03, 0.01); C (2.33, -0.80, -0.01); C (2.94, 0.53, -0.04); C (4.23, 0.84, -0.06); C (2.02, 1.63, -0.04); C (1.07, 2.38, -0.03); C (-2.72, 2.29, 0.05); C (-4.00, 1.89, 0.08); C (-3.42, 0.68, 0.08); C (1.42, -3.13, 0.03); C (2.73, -3.42, 0.00); C (2.83, -2.08, -0.01)